Conformers (computed, isolated molecules, atoms numbered as in the SMILES, hydrogens last, ±0.1 kcal/mol)

OC/C=C\C=N/c1ccccc1:

conformer: shape | relative energy (kcal/mol)
1: H13-O1-C2-C3 -59°; O1-C2-C3-C4 123°; C3-C4-C5-N6 -180°; C5-N6-C7-C8 92° | 0.00
2: H13-O1-C2-C3 -71°; O1-C2-C3-C4 120°; C3-C4-C5-N6 -56°; C5-N6-C7-C8 128° | 0.28
3: H13-O1-C2-C3 -174°; O1-C2-C3-C4 -140°; C3-C4-C5-N6 -177°; C5-N6-C7-C8 99° | 0.69

C=CC/C(C[Si](C)(C)C)=N/C:

1: C1-C2-C3-C4 117°; C2-C3-C4-C5 -75°; C3-C4-C5-Si6 -86°; C4-C5-Si6-C7 62° | 0.00
2: C1-C2-C3-C4 -118°; C2-C3-C4-C5 71°; C3-C4-C5-Si6 85°; C4-C5-Si6-C7 -179° | 0.01
3: C1-C2-C3-C4 131°; C2-C3-C4-C5 -144°; C3-C4-C5-Si6 85°; C4-C5-Si6-C7 -60° | 0.67
4: C1-C2-C3-C4 132°; C2-C3-C4-C5 -137°; C3-C4-C5-Si6 84°; C4-C5-Si6-C7 176° | 0.72
5: C1-C2-C3-C4 12°; C2-C3-C4-C5 77°; C3-C4-C5-Si6 86°; C4-C5-Si6-C7 177° | 0.97

C=CC/C(C[Si](C)(C)C)=N\C:

1: C1-C2-C3-C4 7°; C2-C3-C4-C5 90°; C3-C4-C5-Si6 93°; C4-C5-Si6-C7 -172° | 0.00
2: C1-C2-C3-C4 8°; C2-C3-C4-C5 91°; C3-C4-C5-Si6 92°; C4-C5-Si6-C7 67° | 0.04
3: C1-C2-C3-C4 9°; C2-C3-C4-C5 87°; C3-C4-C5-Si6 -163°; C4-C5-Si6-C7 -69° | 0.48
4: C1-C2-C3-C4 123°; C2-C3-C4-C5 89°; C3-C4-C5-Si6 94°; C4-C5-Si6-C7 -53° | 0.64
5: C1-C2-C3-C4 115°; C2-C3-C4-C5 -75°; C3-C4-C5-Si6 127°; C4-C5-Si6-C7 -163° | 1.15

CC#CNC(=S)NC(=O)O:

1: C3-N4-C5-S6 0°; N4-C5-N7-C8 0°; C5-N7-C8-O9 0°; N7-C8-O10-H16 -180°; hydrogen bond N4-H···O9 1.85 Å | 0.00
2: C3-N4-C5-S6 -180°; N4-C5-N7-C8 -180°; C5-N7-C8-O9 180°; N7-C8-O10-H16 0° | 0.69
3: C3-N4-C5-S6 -180°; N4-C5-N7-C8 -180°; C5-N7-C8-O9 179°; N7-C8-O10-H16 0° | 0.70
4: C3-N4-C5-S6 0°; N4-C5-N7-C8 0°; C5-N7-C8-O9 180°; N7-C8-O10-H16 180° | 5.09
5: C3-N4-C5-S6 0°; N4-C5-N7-C8 0°; C5-N7-C8-O9 0°; N7-C8-O10-H16 0°; hydrogen bond N4-H···O9 1.83 Å | 6.75

C1C[C@@H]2CCNC23NCC[C@H]3C1:

1: C4 on C3 axial; N6 on C7 equatorial; N8 on C7 axial; C10 on C11 equatorial | 0.00
2: differs in other angles | 1.81
3: differs in other angles | 3.59

O=C(Nc1ccccc1)N[C@@H]1Cc2cccnc2N1:

1: O1-C2-N3-C4 3°; C2-N3-C4-C5 1°; O1-C2-N10-C11 -149°; C2-N10-C11-C12 50° | 0.00
2: O1-C2-N3-C4 0°; C2-N3-C4-C5 -173°; O1-C2-N10-C11 -150°; C2-N10-C11-C12 51° | 0.02
3: O1-C2-N3-C4 -6°; C2-N3-C4-C5 -180°; O1-C2-N10-C11 10°; C2-N10-C11-C12 -176° | 0.09
4: O1-C2-N3-C4 174°; C2-N3-C4-C5 -131°; O1-C2-N10-C11 -9°; C2-N10-C11-C12 -75° | 1.19
5: O1-C2-N3-C4 1°; C2-N3-C4-C5 -169°; O1-C2-N10-C11 -9°; C2-N10-C11-C12 -68° | 1.30